Geometry and vibrations (calculated, isolated molecules, Å, at the energy minimum)

CC/C=C/N(C)CC, C7H15N:

Harmonic vibrations (cm^-1): 54, 82, 128, 144, 166, 230, 258, 262, 304, 354, 382, 466, 495, 563, 777, 796, 811, 838, 927, 960, 966, 1046, 1084, 1095, 1112, 1133, 1151, 1156, 1252, 1284, 1295, 1322, 1348, 1388, 1398, 1410, 1411, 1414, 1458, 1490, 1491, 1493, 1498, 1504, 1512, 1514, 1527, 1711, 2975, 3015, 3033, 3038, 3041, 3059, 3077, 3083, 3108, 3114, 3117, 3120, 3124, 3143, 3164
Zero-point energy: 132.5 kcal/mol
Entropy at 298.15 K (vibrations below 60 cm^-1 counted as 60): 411.4 J/(mol K)
Rotational constants (GHz): 3.628, 0.927, 0.855

23
CC/C=C/N(C)CC C7H15N
C -1.097 -1.672 -0.873
C -0.900 0.965 0.220
H -1.005 -1.952 0.184
H 0.835 1.074 -0.954
H 2.096 -1.163 0.363
H -1.046 -2.574 -1.480
H -0.706 3.376 2.698
C -0.015 0.467 -0.656
H -1.745 0.368 0.542
H 1.838 -0.596 -2.077
H 1.378 -2.746 0.061
H 0.103 1.804 2.677
C -0.758 2.360 2.308
C 1.946 -1.934 -0.392
H -2.075 -1.215 -1.016
N -0.068 -0.757 -1.305
C -0.793 2.350 0.782
H 2.921 -2.327 -0.681
H 1.056 -2.143 -2.347
H -1.655 1.891 2.715
C 1.221 -1.362 -1.604
H 0.106 2.830 0.388
H -1.639 2.956 0.446

CC/C=C\N(C)CC, C7H15N:

Harmonic vibrations (cm^-1): 33, 75, 95, 149, 210, 226, 268, 290, 323, 333, 442, 444, 557, 667, 747, 792, 797, 822, 884, 952, 962, 1028, 1076, 1090, 1104, 1117, 1142, 1153, 1262, 1279, 1302, 1327, 1348, 1388, 1409, 1411, 1427, 1452, 1470, 1492, 1498, 1499, 1501, 1506, 1514, 1519, 1534, 1702, 2990, 3031, 3038, 3041, 3046, 3084, 3086, 3102, 3108, 3117, 3122, 3124, 3132, 3144, 3165
Zero-point energy: 132.9 kcal/mol
Entropy at 298.15 K (vibrations below 60 cm^-1 counted as 60): 408.7 J/(mol K)
Rotational constants (GHz): 4.273, 1.009, 0.935

23
CC/C=C\N(C)CC C7H15N
C 0.216 1.070 -0.986
H -3.982 -0.100 -0.536
H 2.736 -1.036 -0.363
H 2.461 1.863 0.596
H 3.894 0.849 0.747
N 0.885 -0.143 -0.574
C -3.081 -0.706 -0.437
C -2.158 -0.164 0.655
H -2.714 -0.120 1.594
H 0.810 1.542 -1.767
C 2.331 -0.028 -0.461
H -2.569 -0.722 -1.399
C -0.953 -1.037 0.867
C 0.287 -0.993 0.344
H 2.426 0.445 1.646
H -1.126 -1.904 1.494
H 0.085 1.792 -0.172
H -1.881 0.861 0.424
H 2.705 0.376 -1.403
H -0.761 0.835 -1.401
H 0.963 -1.785 0.645
C 2.805 0.835 0.702
H -3.381 -1.729 -0.212

C[C@@H](NC(=O)Nc1conn1)[C@@H](c1ccn[nH]1)c1ncc[nH]1, C12H14N8O2:

Harmonic vibrations (cm^-1): 16, 27, 49, 55, 72, 73, 92, 111, 131, 140, 171, 224, 246, 256, 261, 320, 323, 339, 363, 370, 379, 403, 471, 561, 607, 624, 631, 661, 664, 676, 703, 707, 747, 752, 761, 774, 783, 795, 806, 813, 846, 858, 874, 892, 911, 938, 938, 972, 990, 998, 1046, 1051, 1056, 1069, 1104, 1109, 1118, 1135, 1137, 1141, 1176, 1188, 1239, 1246, 1265, 1284, 1290, 1303, 1329, 1343, 1361, 1375, 1391, 1401, 1405, 1417, 1470, 1479, 1501, 1508, 1512, 1516, 1553, 1579, 1594, 1615, 1672, 1728, 3036, 3045, 3099, 3129, 3136, 3246, 3262, 3263, 3292, 3335, 3420, 3540, 3625, 3645
Zero-point energy: 175.8 kcal/mol
Entropy at 298.15 K (vibrations below 60 cm^-1 counted as 60): 594.4 J/(mol K)
Rotational constants (GHz): 0.396, 0.187, 0.164

36
C[C@@H](NC(=O)Nc1conn1)[C@@H](c1ccn[nH]1)c1ncc[nH]1 C12H14N8O2
H 1.737 -0.948 -2.351
C 0.539 1.137 -3.284
N 0.038 0.012 2.809
C 1.157 2.047 3.779
N 1.240 2.757 -1.868
C 1.721 -2.863 -1.390
C 0.808 0.740 3.697
N 1.396 0.091 4.751
C -3.123 -0.636 -0.533
N 2.061 0.914 5.443
N -1.214 -0.302 0.916
C 0.005 -1.483 -1.299
N -0.357 -2.534 -0.590
O -0.402 1.768 1.451
O 1.941 2.177 4.862
C 0.008 0.883 -2.031
N 0.460 1.869 -1.227
N 1.254 -1.638 -1.800
H 0.229 2.010 -0.246
H -1.036 -1.292 1.018
C 1.295 2.313 -3.119
H -1.935 1.141 -0.347
H 0.941 2.915 3.191
H 2.699 -3.222 -1.653
H 0.691 -4.354 -0.145
H 1.863 2.859 -3.852
H -0.101 -0.958 3.031
H -2.986 -1.716 -0.548
C -0.840 -0.266 -1.569
C 0.713 -3.402 -0.645
H 0.374 0.569 -4.184
H -3.595 -0.331 -1.466
C -0.524 0.568 1.689
H -3.783 -0.374 0.292
H -1.492 -0.513 -2.411
C -1.781 0.064 -0.370

CC(C)c1nc2ccc(C(F)(F)F)cc2[nH]1, C11H11F3N2:

Harmonic vibrations (cm^-1): 7, 12, 60, 114, 120, 190, 218, 223, 248, 252, 264, 335, 355, 379, 429, 434, 440, 479, 514, 550, 570, 586, 673, 676, 682, 748, 772, 780, 841, 844, 885, 908, 937, 946, 972, 980, 1002, 1073, 1119, 1140, 1146, 1172, 1174, 1200, 1212, 1253, 1275, 1310, 1338, 1357, 1367, 1392, 1405, 1424, 1456, 1492, 1492, 1496, 1508, 1516, 1540, 1589, 1633, 1681, 3025, 3037, 3049, 3116, 3123, 3128, 3138, 3198, 3216, 3217, 3668
Zero-point energy: 130.2 kcal/mol
Entropy at 298.15 K (vibrations below 60 cm^-1 counted as 60): 494.5 J/(mol K)
Rotational constants (GHz): 1.651, 0.227, 0.214

27
CC(C)c1nc2ccc(C(F)(F)F)cc2[nH]1 C11H11F3N2
C -4.168 -0.251 -1.855
N 1.240 0.447 -0.467
H -2.846 -1.146 0.348
C -0.871 -0.350 -0.081
C 1.210 -0.212 0.663
F -4.821 -0.978 -0.942
C -0.053 0.379 -0.958
H 2.425 1.693 2.208
C -1.926 0.682 -2.395
H -0.274 -1.266 1.754
H -2.375 1.074 -3.297
C -2.219 -0.584 -0.327
N -0.035 -0.715 0.950
C 3.682 -0.358 0.856
H 3.124 0.579 3.389
F -4.309 -0.879 -3.031
F -4.820 0.915 -1.967
C -2.726 -0.052 -1.501
H 0.035 1.465 -2.819
H 4.507 -0.488 1.554
H 2.240 -1.349 2.099
C 2.358 -0.379 1.607
H 1.370 0.707 3.223
C -0.587 0.904 -2.136
H 3.802 0.594 0.341
C 2.313 0.716 2.676
H 3.725 -1.148 0.109

ClC[SiH2]Oc1ccccc1, C7H9ClOSi:

Harmonic vibrations (cm^-1): 18, 52, 59, 84, 169, 194, 236, 377, 417, 509, 519, 530, 621, 698, 699, 726, 750, 768, 787, 828, 838, 888, 903, 956, 977, 986, 998, 1020, 1047, 1100, 1116, 1171, 1193, 1199, 1290, 1316, 1357, 1448, 1490, 1534, 1637, 1650, 2266, 2268, 3089, 3155, 3177, 3189, 3198, 3209, 3215
Zero-point energy: 88.5 kcal/mol
Entropy at 298.15 K (vibrations below 60 cm^-1 counted as 60): 432.0 J/(mol K)
Rotational constants (GHz): 4.249, 0.352, 0.327

19
ClC[SiH2]Oc1ccccc1 C7H9ClOSi
Si 2.029 0.616 -0.302
H 2.444 2.949 -1.087
C -1.889 0.225 -0.408
C -2.672 -1.551 1.029
H 2.589 1.803 -2.427
H 2.546 -0.702 -0.709
C -1.363 -1.812 1.409
H 2.350 0.865 1.114
H -3.484 -2.134 1.437
H -1.150 -2.600 2.117
C -2.929 -0.529 0.118
H -2.072 1.023 -1.112
Cl 4.548 1.878 -1.111
C -0.312 -1.065 0.886
C 2.775 1.952 -1.367
H -3.944 -0.317 -0.184
C -0.580 -0.046 -0.023
H 0.705 -1.278 1.189
O 0.408 0.723 -0.569

C#Cc1onnc1C(=C)F, C6H3FN2O:

Harmonic vibrations (cm^-1): 52, 109, 161, 198, 200, 358, 411, 414, 514, 577, 630, 653, 657, 675, 687, 730, 741, 763, 880, 958, 1010, 1126, 1196, 1260, 1403, 1415, 1459, 1612, 1728, 2188, 3188, 3295, 3460
Zero-point energy: 49.6 kcal/mol
Entropy at 298.15 K (vibrations below 60 cm^-1 counted as 60): 384.5 J/(mol K)
Rotational constants (GHz): 1.765, 1.458, 0.799

13
C#Cc1onnc1C(=C)F C6H3FN2O
H 1.054 -2.172 1.857
C -0.277 -0.798 1.048
C 0.069 -1.740 1.916
H -2.600 2.819 -1.720
N 1.838 -0.700 -0.233
C -0.811 1.510 -1.245
F -1.495 -0.235 1.086
N 2.352 -0.091 -1.202
C 0.551 -0.260 -0.015
C -1.760 2.208 -1.499
C 0.303 0.698 -0.953
O 1.406 0.830 -1.711
H -0.628 -2.069 2.669